Conformers of CC/C=C\COC (computed, isolated molecules, atoms numbered as in the SMILES, hydrogens last, ±0.004 eV)

{"conformer": "1", "shape": "C1-C2-C3-C4 117°; C3-C4-C5-O6 -120°; C4-C5-O6-C7 71°", "energy_above_the_lowest_ev": 0.000}
{"conformer": "2", "shape": "C1-C2-C3-C4 111°; C3-C4-C5-O6 118°; C4-C5-O6-C7 -72°", "energy_above_the_lowest_ev": 0.006}
{"conformer": "3", "shape": "C1-C2-C3-C4 122°; C3-C4-C5-O6 -131°; C4-C5-O6-C7 -177°", "energy_above_the_lowest_ev": 0.016}
{"conformer": "4", "shape": "C1-C2-C3-C4 114°; C3-C4-C5-O6 126°; C4-C5-O6-C7 177°", "energy_above_the_lowest_ev": 0.020}

19
CC/C=C\COC conformer 1, 0.000 eV
C -0.86 -2.18 0.55
C -1.02 -0.77 1.14
C 0.31 -0.14 1.39
C 0.81 0.96 0.83
C 0.15 1.85 -0.18
O 0.89 1.93 -1.39
C 0.85 0.72 -2.12
H -1.83 -2.66 0.42
H -0.37 -2.13 -0.42
H -0.26 -2.80 1.21
H -1.63 -0.16 0.47
H -1.56 -0.84 2.08
H 0.94 -0.67 2.10
H 1.82 1.27 1.10
H 0.10 2.87 0.19
H -0.87 1.52 -0.40
H 1.41 0.89 -3.04
H 1.30 -0.10 -1.56
H -0.18 0.45 -2.37

19
CC/C=C\COC conformer 2, 0.006 eV
C 1.92 -1.99 0.25
C 1.36 -0.66 -0.27
C 0.02 -0.84 -0.91
C -1.17 -0.41 -0.46
C -1.42 0.36 0.80
O -1.99 1.63 0.54
C -1.06 2.52 -0.03
H 2.92 -1.86 0.65
H 1.28 -2.39 1.03
H 1.97 -2.72 -0.55
H 1.31 0.06 0.54
H 2.04 -0.25 -1.01
H 0.02 -1.40 -1.84
H -2.05 -0.62 -1.05
H -2.16 -0.17 1.41
H -0.51 0.47 1.40
H -0.21 2.68 0.65
H -0.68 2.14 -0.98
H -1.57 3.46 -0.19

19
CC/C=C\COC conformer 3, 0.016 eV
C -1.04 -2.52 1.12
C 0.25 -1.74 0.89
C 0.44 -1.42 -0.56
C 0.58 -0.22 -1.13
C 0.62 1.10 -0.44
O -0.28 1.97 -1.10
C -0.24 3.26 -0.54
H -1.15 -2.80 2.17
H -1.91 -1.92 0.84
H -1.06 -3.43 0.52
H 0.25 -0.83 1.49
H 1.10 -2.34 1.23
H 0.44 -2.29 -1.22
H 0.69 -0.17 -2.21
H 0.36 1.01 0.62
H 1.64 1.52 -0.49
H -0.51 3.24 0.52
H 0.76 3.70 -0.63
H -0.95 3.87 -1.08

19
CC/C=C\COC conformer 4, 0.020 eV
C -2.40 -0.33 -1.79
C -1.82 0.31 -0.53
C -1.31 -0.72 0.43
C -0.05 -0.93 0.81
C 1.16 -0.17 0.37
O 1.84 0.29 1.52
C 3.03 0.96 1.18
H -2.82 0.43 -2.45
H -1.64 -0.88 -2.33
H -3.20 -1.03 -1.53
H -1.03 1.01 -0.80
H -2.60 0.89 -0.03
H -2.07 -1.38 0.84
H 0.16 -1.73 1.51
H 0.90 0.67 -0.28
H 1.83 -0.83 -0.20
H 3.50 1.27 2.11
H 3.71 0.31 0.63
H 2.82 1.85 0.57